Electron affinities of radicals (calculated, isolated molecules, 298.15 K, ±0.03 eV):

radical: anion | electron affinity (eV)
O=C([CH]c1ccc(Cl)c(C(F)F)c1Br)c1nnsn1: O=C([CH-]c1ccc(Cl)c(C(F)F)c1Br)c1nnsn1 | 3.527